Computed electron affinities of radicals (gas phase, 298.15 K, ±2 kJ/mol):

radical: anion | electron affinity (kJ/mol)
CN(C)CO[CH]C#N: CN(C)CO[CH-]C#N | 122
CN(C)CO[CH]C(=O)O: CN(C)CO[CH-]C(=O)O | 145
CN(C)COCC([O])=O: CN(C)COCC(=O)[O-] | 336
CN(C)CO[CH]C(N)=O: CN(C)CO[CH-]C(N)=O | 117
CN(C)COCC([NH])=O: CN(C)COCC([NH-])=O | 291